Proton affinities (computed, gas phase, 298.15 K, from a machine-learned potential, ±0.02 eV)

OB(O)C1CCNCO1

ion formed: atom; proton affinity (eV)
OB(O)C1CC[NH2+]CO1: N; 9.547

CSCC(C)C(C)=O

CSCC(C)C(C)=[OH+]: O; 9.078
C[SH+]CC(C)C(C)=O: S; 9.036

COC(=S)CSC

COC(=[SH+])CSC: S; 8.974
COC(=S)C[SH+]C: S; 8.883
C[OH+]C(=S)CSC: O; 8.039